Tautomers (computed, gas phase, 298.15 K, from a machine-learned potential, ±2 kJ/mol)

tautomer A: tautomer B; ΔH (A to B) (kJ/mol); ΔG (A to B) (kJ/mol)
- CC(O)=NCC(O)=C(O)S(C)(=O)=O: CC(=O)NCC(=O)C(O)S(C)(=O)=O; -88.2; -90.7
- CC(O)=NCC(O)C(=O)S(C)(=O)=O: CC(=O)NCC(=O)C(O)S(C)(=O)=O; -77.8; -81.3
- CC(=O)NCC(O)=C(O)S(C)(=O)=O: CC(=O)NCC(=O)C(O)S(C)(=O)=O; -17.8; -22.3
- C=C(O)NC=C(O)C(O)S(C)(=O)=O: CC(=O)NCC(=O)C(O)S(C)(=O)=O; -130.6; -130.9